Acidities, computed (gas phase, 298.15 K, machine-learned potential, ±0.5 kcal/mol):

**CC#CCC(=O)Br**

ion formed	atom	deprotonation enthalpy (kcal/mol)
CC#C[CH-]C(=O)Br	C	334.5

**COC(=O)c1cccc(C(=O)NCC(N)=O)c1**

ion formed	atom	deprotonation enthalpy (kcal/mol)
COC(=O)c1cccc(C(=O)[N-]CC(N)=O)c1	N	337.9
COC(=O)c1cccc(C(=O)NCC([NH-])=O)c1	N	345.2
COC(=O)c1cccc(C(=O)N[CH-]C(N)=O)c1	C	356.6

**C#CCOC(=O)NCOC**

ion formed	atom	deprotonation enthalpy (kcal/mol)
C#CCOC(=O)[N-]COC	N	353.2
[C-]#CCOC(=O)NCOC	C	370.3

**CSC(=O)C[SiH3]**

ion formed	atom	deprotonation enthalpy (kcal/mol)
CSC(=O)[CH-][SiH3]	C	349.0